Bond dissociation enthalpy by substituent (computed, isolated molecules, 298.15 K, machine-learned potential, ±0.02 eV)

{"substituent": "isopropyl", "molecule": "CC(C)c1ccccc1[N+](=O)[O-]", "product": "CC(C)c1cc[c]cc1[N+](=O)[O-] + [H]", "bond_dissociation_enthalpy_ev": 4.934}
{"substituent": "methyl", "molecule": "Cc1ccccc1[N+](=O)[O-]", "product": "Cc1cc[c]cc1[N+](=O)[O-] + [H]", "bond_dissociation_enthalpy_ev": 4.934}
{"substituent": "acetoxy", "molecule": "CC(=O)Oc1ccccc1[N+](=O)[O-]", "product": "CC(=O)Oc1cc[c]cc1[N+](=O)[O-] + [H]", "bond_dissociation_enthalpy_ev": 4.941}
{"substituent": "nitro", "molecule": "O=[N+]([O-])c1ccccc1[N+](=O)[O-]", "product": "O=[N+]([O-])c1c[c]ccc1[N+](=O)[O-] + [H]", "bond_dissociation_enthalpy_ev": 4.953}
{"substituent": "acetamido", "molecule": "CC(=O)Nc1ccccc1[N+](=O)[O-]", "product": "CC(=O)Nc1cc[c]cc1[N+](=O)[O-] + [H]", "bond_dissociation_enthalpy_ev": 4.956}